Relaxed molecules: computed positions (Å); atoms in no particular order

Positions:
N1 1.132 -0.985 1.206
H2 -2.973 0.953 -0.551
H3 -0.399 0.383 -2.002
C4 0.157 -1.701 0.502
H5 -0.007 -2.716 0.833
C6 -0.307 0.280 -0.918
H7 -1.416 2.788 -0.508
H8 1.542 1.558 -0.956
H9 -1.257 -1.755 -1.032
H10 1.772 -1.539 1.744
H11 2.657 0.434 0.904
Si12 -1.621 1.375 -0.121
C13 1.068 0.718 -0.473
H14 -1.519 1.253 1.346
C15 -0.520 -1.160 -0.515
C16 1.692 0.113 0.543

Bonds of each atom but hydrogen, with their lengths:
N1: C4 1.400, H10 1.003, C16 1.400
C4: N1 1.400, H5 1.080, C15 1.336
C6: H3 1.093, Si12 1.887, C13 1.510, C15 1.510
Si12: H2 1.480, C6 1.887, H7 1.479, H14 1.476
C13: C6 1.510, H8 1.079, C16 1.337
C15: C4 1.336, C6 1.510, H9 1.079
C16: N1 1.400, H11 1.079, C13 1.337

Double bonds: C4=C15, C13=C16

SMILES: [SiH3]C1C=CNC=C1

Atoms in the order of the SMILES: Si12, C6, C13, C16, N1, C4, C15

---

Positions:
C1 -1.972 -2.824 0.434
H2 0.067 -2.718 -0.561
C3 -2.159 -1.529 1.254
C4 0.344 0.730 -0.584
C5 1.117 2.007 -0.498
H6 -2.395 -1.615 2.311
H7 -1.177 -1.619 -1.206
C8 -0.713 -1.137 0.862
H9 -1.606 -3.637 1.059
C10 -0.438 0.305 0.585
H11 -0.430 0.979 1.437
C12 -0.814 -2.130 -0.316
C13 3.133 3.039 -1.042
H14 -0.005 -1.496 1.612
O15 2.297 1.878 -1.122
H16 0.727 -0.014 -1.270
H17 4.038 2.783 -1.581
H18 3.354 3.273 -0.005
H19 -2.870 -0.859 0.772
H20 -2.815 -3.178 -0.154
O21 0.753 2.999 0.073
O22 -1.072 0.872 -0.558
H23 2.637 3.890 -1.502

Bonds of each atom but hydrogen, with their lengths:
C1: C3 1.544, H9 1.089, C12 1.544, H20 1.087
C3: C1 1.544, H6 1.086, C8 1.549, H19 1.089
C4: C5 1.495, C10 1.469, H16 1.082, O22 1.423
C5: C4 1.495, O15 1.341, O21 1.201
C8: C3 1.549, C10 1.494, C12 1.544, H14 1.092
C10: C4 1.469, C8 1.494, H11 1.086, O22 1.425
C12: C1 1.544, H2 1.087, H7 1.089, C8 1.544
C13: O15 1.433, H17 1.084, H18 1.086, H23 1.087
O15: C5 1.341, C13 1.433
O21: C5 1.201
O22: C4 1.423, C10 1.425

Double bond: C5=O21

SMILES: COC(=O)[C@@H]1O[C@H]1C1CCC1

Atoms in the order of the SMILES: C13, O15, C5, O21, C4, O22, C10, C8, C12, C1, C3

---

Positions:
O1 1.018 1.000 1.309
C2 -0.908 -0.797 -1.165
H3 1.320 -1.950 -0.860
O4 2.465 1.202 -1.144
H5 1.977 -0.969 0.456
C6 2.298 -0.151 -1.504
H7 3.267 -0.654 -1.594
H8 -1.803 -0.199 -1.052
F9 -1.445 -0.075 3.055
C10 1.464 -0.929 -0.503
H11 1.827 -0.169 -2.489
C12 -2.118 0.234 1.949
H13 -1.161 -1.836 -0.958
C14 -1.330 1.147 1.043
H15 -1.946 1.369 0.176
C16 0.041 0.591 0.690
F17 -2.443 -0.921 1.348
H18 -0.569 -0.713 -2.197
H19 2.314 1.282 -0.194
N20 0.147 -0.345 -0.277
H21 -1.153 2.067 1.591
F22 -3.263 0.817 2.320

Bonds of each atom but hydrogen, with their lengths:
O1: C16 1.227
C2: H8 1.082, H13 1.089, H18 1.089, N20 1.451
O4: C6 1.410, H19 0.965
C6: O4 1.410, H7 1.095, C10 1.518, H11 1.092
F9: C12 1.331
C10: H3 1.091, H5 1.088, C6 1.518, N20 1.458
C12: F9 1.331, C14 1.508, F17 1.342, F22 1.337
C14: C12 1.508, H15 1.086, C16 1.521, H21 1.085
C16: O1 1.227, C14 1.521, N20 1.350
F17: C12 1.342
N20: C2 1.451, C10 1.458, C16 1.350
F22: C12 1.337

Double bond: O1=C16

SMILES: CN(CCO)C(=O)CC(F)(F)F

Atoms in the order of the SMILES: C2, N20, C10, C6, O4, C16, O1, C14, C12, F9, F22, F17

---

Positions:
C1 0.017 0.247 0.606
C2 0.083 0.167 -0.786
C3 -0.809 -0.641 -1.482
C4 0.970 1.082 1.397
O5 -2.607 -2.237 -2.712
H6 -0.973 -0.415 2.381
H7 3.792 0.970 0.938
C8 3.102 1.323 0.155
N9 -2.714 -2.190 -1.496
H10 1.372 2.521 -0.189
O11 3.324 1.115 -1.011
C12 -0.948 -0.485 1.303
H13 2.184 2.802 1.381
C14 -1.760 -1.343 -0.762
O15 -3.551 -2.793 -0.842
C16 -1.851 -1.282 0.622
H17 0.838 0.709 -1.337
H18 -2.612 -1.850 1.133
C19 1.874 2.053 0.655
O20 1.046 0.974 2.602
H21 -0.774 -0.730 -2.555

Bonds of each atom but hydrogen, with their lengths:
C1: C2 1.396, C4 1.494, C12 1.397
C2: C1 1.396, C3 1.390, H17 1.080
C3: C2 1.390, C14 1.384, H21 1.077
C4: C1 1.494, C19 1.520, O20 1.212
O5: N9 1.222
C8: H7 1.102, O11 1.205, C19 1.514
N9: O5 1.222, C14 1.472, O15 1.221
O11: C8 1.205
C12: C1 1.397, H6 1.081, C16 1.384
C14: C3 1.384, N9 1.472, C16 1.388
O15: N9 1.221
C16: C12 1.384, C14 1.388, H18 1.078
C19: C4 1.520, C8 1.514, H10 1.088, H13 1.088
O20: C4 1.212

Double bonds: C4=O20, O5=N9, C8=O11
Aromatic bonds: C1:C2, C1:C12, C2:C3, C3:C14, C12:C16, C14:C16

SMILES: O=CCC(=O)c1ccc([N+](=O)[O-])cc1

Atoms in the order of the SMILES: O11, C8, C19, C4, O20, C1, C2, C3, C14, N9, O5, O15, C16, C12